Reaction thermochemistry, calculated (gas phase, 298.15 K, from a machine-learned potential, ±0.03 eV)

| reaction | heat of reaction (eV) |
| --- | --- |
| COCC(C)CCN + chlorine (ClCl) ⇌ COCC(C)C(Cl)CN + hydrogen chloride (Cl) | -1.378 |